**Conformers, calculated (isolated molecules, atoms numbered as in the SMILES, hydrogens last, machine-learned potential, ±0.4 kJ/mol)**

**O=[N+]([O-])c1ccc([C@H](Br)CCCO)cc1**

conformer	shape	ΔE (kJ/mol)
1	O1-N2-C4-C5 1°; C6-C7-C8-Br9 62°; C7-C8-C10-C11 -179°; C8-C10-C11-C12 51°; C10-C11-C12-O13 52°	0.00
2	O1-N2-C4-C5 1°; C6-C7-C8-Br9 65°; C7-C8-C10-C11 -174°; C8-C10-C11-C12 173°; C10-C11-C12-O13 -62°	1.32
3	O1-N2-C4-C5 1°; C6-C7-C8-Br9 -106°; C7-C8-C10-C11 -61°; C8-C10-C11-C12 179°; C10-C11-C12-O13 -63°	1.76
4	O1-N2-C4-C5 1°; C6-C7-C8-Br9 -106°; C7-C8-C10-C11 -57°; C8-C10-C11-C12 -54°; C10-C11-C12-O13 -52°	2.39
5	O1-N2-C4-C5 -179°; C6-C7-C8-Br9 -108°; C7-C8-C10-C11 -58°; C8-C10-C11-C12 -54°; C10-C11-C12-O13 -49°	3.47

**O=C(NCCO)Nc1ccncc1**

conformer	shape	ΔE (kJ/mol)
1	O1-C2-N3-C4 152°; C2-N3-C4-C5 100°; N3-C4-C5-O6 -72°; C4-C5-O6-H19 162°; O1-C2-N7-C8 -3°; hydrogen bond N7-H···O6 1.93 Å	0.00
2	O1-C2-N3-C4 3°; C2-N3-C4-C5 -71°; N3-C4-C5-O6 82°; C4-C5-O6-H19 -36°; O1-C2-N7-C8 6°; hydrogen bond O6-H···O1 1.88 Å	2.37
3	O1-C2-N3-C4 -10°; C2-N3-C4-C5 167°; N3-C4-C5-O6 58°; C4-C5-O6-H19 -177°; O1-C2-N7-C8 0°	2.49
4	O1-C2-N3-C4 10°; C2-N3-C4-C5 -179°; N3-C4-C5-O6 -56°; C4-C5-O6-H19 -73°; O1-C2-N7-C8 -1°	3.62
5	O1-C2-N3-C4 2°; C2-N3-C4-C5 -71°; N3-C4-C5-O6 82°; C4-C5-O6-H19 -35°; O1-C2-N7-C8 -174°; hydrogen bond O6-H···O1 1.88 Å	4.21